Computed bond strengths (gas phase, 298.15 K, from a machine-learned potential, ±0.5 kcal/mol)

**CSc1cnc(C(F)(F)F)cn1**

bond: radicals formed; bond dissociation enthalpy (kcal/mol)
C-S: [CH3] (methyl radical) + FC(F)(F)c1cnc([S])cn1; 75.9
C-S: C[S] + FC(F)(F)c1cn[c]cn1; 85.7
C-H: [CH2]Sc1cnc(C(F)(F)F)cn1 + [H] (hydrogen atom); 95.3
C-C: CSc1cn[c]cn1 + F[C](F)F; 105.1
C-H: CSc1[c]nc(C(F)(F)F)cn1 + [H] (hydrogen atom); 107.8
C-H: CSc1cnc(C(F)(F)F)[c]n1 + [H] (hydrogen atom); 109.0
C-F: CSc1cnc([C](F)F)cn1 + [F] (fluorine atom); 118.1

**CC(C)N1CCC(C(C)(C)C)C1**

C-N: C[CH]C (isopropyl radical) + CC(C)(C)C1CC[N]C1; 77.6
C-C: [CH3] (methyl radical) + C[CH]N1CCC(C(C)(C)C)C1; 82.1
C-C: CC(C)N1C[CH]CC1 + C[C](C)C (tert-butyl radical); 83.3
C-C: C[C](C)C1CCN(C(C)C)C1 + [CH3] (methyl radical); 86.6
C-H: CC(C)N1[CH]C(C(C)(C)C)CC1 + [H] (hydrogen atom); 90.5
C-H: CC(C)N1[CH]CC(C(C)(C)C)C1 + [H] (hydrogen atom); 91.3
C-H: C[C](C)N1CCC(C(C)(C)C)C1 + [H] (hydrogen atom); 91.5
C-H: CC(C)N1CC[C](C(C)(C)C)C1 + [H] (hydrogen atom); 95.3
C-H: CC(C)N1C[CH]C(C(C)(C)C)C1 + [H] (hydrogen atom); 97.3
C-H: [CH2]C(C)(C)C1CCN(C(C)C)C1 + [H] (hydrogen atom); 101.8
C-H: [CH2]C(C)N1CCC(C(C)(C)C)C1 + [H] (hydrogen atom); 101.8

**Cc1ccc(-c2ncccn2)cc1**

C-H: [CH2]c1ccc(-c2ncccn2)cc1 + [H] (hydrogen atom); 88.4
C-C: [CH3] (methyl radical) + [c]1ccc(-c2ncccn2)cc1; 103.5
C-H: Cc1ccc(-c2n[c]ccn2)cc1 + [H] (hydrogen atom); 105.9
C-H: Cc1[c]cc(-c2ncccn2)cc1 + [H] (hydrogen atom); 112.6
C-H: Cc1c[c]c(-c2ncccn2)cc1 + [H] (hydrogen atom); 113.8
C-H: Cc1ccc(-c2nc[c]cn2)cc1 + [H] (hydrogen atom); 114.8
C-C: Cc1cc[c]cc1 + [c]1ncccn1; 118.1